**Computed vibrations of Br[C@@H]1CCC[C@H]1Br, C5H8Br2 (isolated molecules, harmonic)**

Harmonic vibrations (cm^-1): 44, 110, 177, 188, 288, 301, 568, 625, 717, 723, 798, 900, 906, 917, 943, 1063, 1066, 1079, 1154, 1191, 1232, 1233, 1252, 1288, 1300, 1324, 1356, 1362, 1484, 1488, 1514, 3068, 3069, 3082, 3118, 3133, 3140, 3153, 3160
Zero-point energy: 3.318 eV
Entropy at 298.15 K (vibrations below 60 cm^-1 counted as 60): 373.7 J/(mol K)
Rotational constants (GHz): 2.442, 0.561, 0.512